**Conformers, calculated (gas phase, atoms numbered as in the SMILES, hydrogens last, machine-learned potential, ±0.1 kcal/mol)**

C[C@H]1S[C@H]2C[C@H](B(O)O)CO[C@@]2(C)[C@]1(Cl)[C@H](O)S

conformer: shape | energy above the lowest (kcal/mol)
1: C5-C6-B7-O8 87°; C6-B7-O8-H27 4°; C6-B7-O9-H28 178°; C12-C14-C16-O17 -59°; C14-C16-O17-H35 -172°; S3 on C4 axial; B7 on C6 equatorial; C13 on C12 axial; C14 on C12 equatorial | 0.00
2: C5-C6-B7-O8 -151°; C6-B7-O8-H27 1°; C6-B7-O9-H28 -2°; C12-C14-C16-O17 -56°; C14-C16-O17-H35 -53°; S3 on C4 axial; B7 on C6 equatorial; C13 on C12 axial; C14 on C12 equatorial | 0.69
3: C5-C6-B7-O8 -147°; C6-B7-O8-H27 -178°; C6-B7-O9-H28 178°; C12-C14-C16-O17 -176°; C14-C16-O17-H35 -65°; S3 on C4 axial; B7 on C6 equatorial; C13 on C12 axial; C14 on C12 equatorial | 1.98
4: C5-C6-B7-O8 -96°; C6-B7-O8-H27 -2°; C6-B7-O9-H28 4°; C12-C14-C16-O17 -58°; C14-C16-O17-H35 -173°; S3 on C4 axial; B7 on C6 equatorial; C13 on C12 axial; C14 on C12 equatorial | 3.10
5: C5-C6-B7-O8 -149°; C6-B7-O8-H27 1°; C6-B7-O9-H28 -1°; C12-C14-C16-O17 -55°; C14-C16-O17-H35 -169°; S3 on C4 axial; B7 on C6 equatorial; C13 on C12 axial; C14 on C12 equatorial | 3.37

C[C@H]1S[C@H]2C[C@@H](B(O)O)CO[C@]2(C)[C@@]1(Cl)[C@@H](O)S

1: C5-C6-B7-O8 -48°; C6-B7-O8-H27 -179°; C6-B7-O9-H28 179°; C12-C14-C16-O17 179°; C14-C16-O17-H35 69°; S3 on C4 equatorial; B7 on C6 equatorial; C13 on C12 axial; C14 on C12 equatorial | 0.00
2: C5-C6-B7-O8 -30°; C6-B7-O8-H27 -178°; C6-B7-O9-H28 178°; C12-C14-C16-O17 -178°; C14-C16-O17-H35 62°; S3 on C4 equatorial; B7 on C6 equatorial; C13 on C12 axial; C14 on C12 equatorial | 0.02
3: C5-C6-B7-O8 -177°; C6-B7-O8-H27 2°; C6-B7-O9-H28 0°; C12-C14-C16-O17 179°; C14-C16-O17-H35 70°; S3 on C4 equatorial; B7 on C6 equatorial; C13 on C12 axial; C14 on C12 equatorial | 0.87
4: C5-C6-B7-O8 -21°; C6-B7-O8-H27 1°; C6-B7-O9-H28 0°; C12-C14-C16-O17 180°; C14-C16-O17-H35 70°; S3 on C4 equatorial; B7 on C6 equatorial; C13 on C12 axial; C14 on C12 equatorial | 1.10

C[C@H]1S[C@H]2S[C@@H](C(F)(F)F)[C@H](C(=O)c3nnno3)[C@H]21

1: S5-C6-C7-F8 -177°; C6-C11-C12-O13 -68°; C11-C12-C14-N15 7° | 0.00
2: S5-C6-C7-F8 -56°; C6-C11-C12-O13 125°; C11-C12-C14-N15 -3° | 1.17
3: S5-C6-C7-F8 -59°; C6-C11-C12-O13 -68°; C11-C12-C14-N15 175° | 2.09
4: S5-C6-C7-F8 61°; C6-C11-C12-O13 -97°; C11-C12-C14-N15 20° | 3.36
5: S5-C6-C7-F8 -175°; C6-C11-C12-O13 123°; C11-C12-C14-N15 -178° | 4.22

C[C@H]1S[C@H]2S[C@@H](C(F)(F)F)[C@@H](C(=O)c3nnno3)[C@@H]21

1: S5-C6-C7-F8 -173°; C6-C11-C12-O13 110°; C11-C12-C14-N15 -5° | 0.00
2: S5-C6-C7-F8 68°; C6-C11-C12-O13 111°; C11-C12-C14-N15 180° | 2.64